# Enthalpies of isomers of C13H16O2, calculated (isolated molecules, 298.15 K, ±0.2 kcal/mol)

isomer,enthalpy above the lowest of these (kcal/mol)
C=C[C@H](CO)OC/C=C/c1ccccc1,0.0
C=C[C@H](CO)OC/C=C\c1ccccc1,1.5